Enthalpies of homolysis (calculated, isolated molecules, 298.15 K, from a machine-learned potential, ±0.02 eV)

**CC#CC(O)C(=O)CO**

bond	radicals formed	enthalpy of homolysis (eV)
C-C	CC#C[CH]O + O=[C]CO	3.048
C-H	CC#C[C](O)C(=O)CO + [H]	3.073
C-O	CC#C[CH]C(=O)CO + [OH]	3.268
C-H	CC#CC(O)C(=O)[CH]O + [H]	3.487
C-C	CC#CC(O)[C]=O + [CH2]O	3.660
C-O	[CH2]C(=O)C(O)C#CC + [OH]	3.831
C-H	[CH2]C#CC(O)C(=O)CO + [H]	3.970
C-C	[C]#CC + O=C([CH]O)CO	4.455
O-H	CC#CC(O)C(=O)C[O] + [H]	4.673
O-H	CC#CC([O])C(=O)CO + [H]	4.678
C-C	[CH3] + [C]#CC(O)C(=O)CO	5.500

**N#Cc1cocc1F**

bond	radicals formed	enthalpy of homolysis (eV)
C-H	N#Cc1[c]occ1F + [H]	5.257
C-H	N#Cc1co[c]c1F + [H]	5.329
C-F	N#Cc1[c]coc1 + [F]	5.490
C-C	[C]#N + Fc1[c]coc1	6.051

**O=[N+]([O-])C1COC(OP(=O)(O)O)C1**

bond	radicals formed	enthalpy of homolysis (eV)
C-N	O=[N+][O-] + O=P(O)(O)OC1C[CH]CO1	2.553
C-H	O=[N+]([O-])C1[CH]OC(OP(=O)(O)O)C1 + [H]	4.106
C-H	O=[N+]([O-])[C]1COC(OP(=O)(O)O)C1 + [H]	4.169
C-O	O=[N+]([O-])C1C[CH]OC1 + [O]P(=O)(O)O	4.192
C-H	O=[N+]([O-])C1CO[C](OP(=O)(O)O)C1 + [H]	4.291
C-H	O=[N+]([O-])C1[CH]C(OP(=O)(O)O)OC1 + [H]	4.374
O-P	[O]C1CC([N+](=O)[O-])CO1 + O=[P](O)O	4.888
O-H	[O]P(=O)(O)OC1CC([N+](=O)[O-])CO1 + [H]	5.073
O-P	O=[N+]([O-])C1COC(O[P](=O)O)C1 + [OH]	5.414

**C=CC(=O)CC(=O)C(F)F**

bond	radicals formed	enthalpy of homolysis (eV)
C-C	C=C[C]=O + [CH2]C(=O)C(F)F	3.276
C-C	[CH2]C(=O)C=C + O=[C]C(F)F	3.484
C-C	C=CC(=O)C[C]=O + F[CH]F	3.585
C-H	C=CC(=O)[CH]C(=O)C(F)F + [H]	4.036
C-H	C=CC(=O)CC(=O)[C](F)F + [H]	4.071
C-C	[CH]=C + O=[C]CC(=O)C(F)F	4.215
C-F	C=CC(=O)CC(=O)[CH]F + [F]	4.670
C-H	C=[C]C(=O)CC(=O)C(F)F + [H]	4.720
C-H	[CH]=CC(=O)CC(=O)C(F)F + [H]	4.804

**COP(=O)(OC)OCCCO**

bond	radicals formed	enthalpy of homolysis (eV)
C-O	[CH3] + COP([O])(=O)OCCCO	3.943
C-C	[CH2]COP(=O)(OC)OC + [CH2]O	4.001
C-H	COP(=O)(OC)OCC[CH]O + [H]	4.093
C-C	[CH2]OP(=O)(OC)OC + [CH2]CO	4.119
C-O	COP([O])(=O)OC + [CH2]CCO	4.200
C-O	[CH2]CCOP(=O)(OC)OC + [OH]	4.272
C-H	COP(=O)(OC)O[CH]CCO + [H]	4.304
C-H	COP(=O)(OC)OC[CH]CO + [H]	4.318
C-H	[CH2]OP(=O)(OC)OCCCO + [H]	4.372
O-H	COP(=O)(OC)OCCC[O] + [H]	4.713
O-P	C[O] + CO[P](=O)OCCCO	4.872
O-P	CO[P](=O)OC + [O]CCCO	5.058

**C=Cc1cccc(C(N)=O)c1**

bond	radicals formed	enthalpy of homolysis (eV)
C-N	C=Cc1cccc([C]=O)c1 + [NH2]	4.252
C-C	C=Cc1c[c]ccc1 + N[C]=O	4.356
C-H	C=[C]c1cccc(C(N)=O)c1 + [H]	4.487
N-H	C=Cc1cccc(C([NH])=O)c1 + [H]	4.788
C-H	C=Cc1[c]c(C(N)=O)ccc1 + [H]	4.791
C-H	[CH]=Cc1cccc(C(N)=O)c1 + [H]	4.809
C-H	C=Cc1cc[c]c(C(N)=O)c1 + [H]	4.820
C-H	C=Cc1[c]ccc(C(N)=O)c1 + [H]	4.874
C-H	C=Cc1c[c]cc(C(N)=O)c1 + [H]	4.893
C-C	[CH]=C + NC(=O)c1c[c]ccc1	5.034